# Tautomeric equilibria, calculated (isolated molecules, 298.15 K, ±3 kJ/mol)

{"tautomer_a": "CC(C)C(=O)n1cnnn1", "tautomer_b": "CC(C)=C(O)n1cnnn1", "delta_h_a_to_b_kj_per_mol": 67, "delta_g_a_to_b_kj_per_mol": 67}
{"tautomer_a": "CC(C)C(C(N)=O)(N(C)C12CCC1CSC2)S(N)(=O)=O", "tautomer_b": "CC(C)C(C(=N)O)(N(C)C12CCC1CSC2)S(N)(=O)=O", "delta_h_a_to_b_kj_per_mol": 66, "delta_g_a_to_b_kj_per_mol": 69}